Enthalpies of homolysis, computed (gas phase, 298.15 K, some bonds left out, ±0.6 kcal/mol):

CN(C)c1cc(CO)nc(NN)c1

bond: radicals formed | enthalpy of homolysis (kcal/mol)
C-N: methyl radical, [CH3] + C[N]c1cc(CO)nc(NN)c1 | 75.6
C-N: C[N]C + NNc1c[c]cc(CO)n1 | 97.7
C-C: CN(C)c1c[c]nc(NN)c1 + [CH2]O | 98.0
C-O: [CH2]c1cc(N(C)C)cc(NN)n1 + hydroxyl radical, [OH] | 84.6
C-N: CN(C)c1c[c]nc(CO)c1 + [NH]N | 85.6
N-N: CN(C)c1cc([NH])nc(CO)c1 + amino radical, [NH2] | 57.9
C-H: [CH2]N(C)c1cc(CO)nc(NN)c1 + hydrogen atom, [H] | 90.9
C-H: CN(C)c1[c]c(CO)nc(NN)c1 + hydrogen atom, [H] | 113.2
C-H: CN(C)c1cc([CH]O)nc(NN)c1 + hydrogen atom, [H] | 80.1
O-H: CN(C)c1cc(C[O])nc(NN)c1 + hydrogen atom, [H] | 105.6
N-H: CN(C)c1cc(CO)nc([N]N)c1 + hydrogen atom, [H] | 74.8
N-H: CN(C)c1cc(CO)nc(N[NH])c1 + hydrogen atom, [H] | 80.7
C-H: CN(C)c1[c]c(NN)nc(CO)c1 + hydrogen atom, [H] | 113.2

CN(C)c1cc(NC(=O)n2cccn2)cc2ccccc12

C-N: methyl radical, [CH3] + C[N]c1cc(NC(=O)n2cccn2)cc2ccccc12 | 66.2
C-N: C[N]C + O=C(Nc1c[c]c2ccccc2c1)n1cccn1 | 94.2
C-N: CN(C)c1cc([NH])cc2ccccc12 + O=[C]n1cccn1 | 90.8
C-N: CN(C)c1cc(N[C]=O)cc2ccccc12 + C1=C[N]N=C1 | 102.2
C-H: [CH2]N(C)c1cc(NC(=O)n2cccn2)cc2ccccc12 + hydrogen atom, [H] | 92.2
C-H: CN(C)c1[c]c(NC(=O)n2cccn2)cc2ccccc12 + hydrogen atom, [H] | 113.1
N-H: CN(C)c1cc([N]C(=O)n2cccn2)cc2ccccc12 + hydrogen atom, [H] | 97.7
C-H: CN(C)c1cc(NC(=O)n2[c]ccn2)cc2ccccc12 + hydrogen atom, [H] | 121.6
C-H: CN(C)c1cc(NC(=O)n2c[c]cn2)cc2ccccc12 + hydrogen atom, [H] | 120.9
C-H: CN(C)c1cc(NC(=O)n2cc[c]n2)cc2ccccc12 + hydrogen atom, [H] | 117.2
C-H: CN(C)c1cc(NC(=O)n2cccn2)[c]c2ccccc12 + hydrogen atom, [H] | 114.7
C-H: CN(C)c1cc(NC(=O)n2cccn2)cc2[c]cccc12 + hydrogen atom, [H] | 113.1
C-H: CN(C)c1cc(NC(=O)n2cccn2)cc2c[c]ccc12 + hydrogen atom, [H] | 112.7
C-H: CN(C)c1cc(NC(=O)n2cccn2)cc2cc[c]cc12 + hydrogen atom, [H] | 112.7
C-H: CN(C)c1cc(NC(=O)n2cccn2)cc2ccc[c]c12 + hydrogen atom, [H] | 112.0